**Calculated isomers of C12H11N3O4S (gas phase, 298.15 K, from a machine-learned potential, ±1.3 kJ/mol)**

{"isomer": "CC(=O)Nc1cc(/N=N/c2ccoc2C)sc1C(=O)O", "delta_h_relative_to_the_lowest_isomer_listed_kj_per_mol": 0.0}
{"isomer": "CC(=O)Nc1cc(/N=N\\c2ccoc2C)sc1C(=O)O", "delta_h_relative_to_the_lowest_isomer_listed_kj_per_mol": 51.3}